## Heats of reaction, computed (isolated molecules, 298.15 K, ±0.02 eV)

| reaction | type | heat of reaction (eV) | ΔG (eV) |
| --- | --- | --- | --- |
| C=CC=CC=CN + 1,3-butadiene, C=CC=C = C=CC1CC=CCC1C=CN | Diels-Alder reaction with 1,3-butadiene | -1.273 | -0.659 |
| C=CC=CC=CN + 1,3-butadiene, C=CC=C = C=CC=CC1CC=CCC1N | Diels-Alder reaction with 1,3-butadiene | -1.369 | -0.737 |
| C=CC=CC=CN + hydrogen, [H][H] = C=CC=CCCN | hydrogenation of the C=C bond | -0.816 | -0.451 |
| C=CC=CC=CN + hydrogen bromide, Br = CC(Br)C=CC=CN | addition of hydrogen bromide to the C=C bond | -0.657 | -0.207 |
| C=CC=CC=CN + methane, C = C=CC=CC + C=CN | exchange of groups with methane | 0.396 | 0.305 |
| C=CC=CC=CN + hydrogen, [H][H] = CCC=CC=CN | hydrogenation of the C=C bond | -1.085 | -0.732 |
| C=CC=CC=CN + bromine, BrBr = C=CC=CC(Br)C(N)Br | addition of bromine to the C=C bond | -1.030 | -0.537 |
| C=CC=CC=CN + hydrogen chloride, Cl = C=CC(Cl)CC=CN | addition of hydrogen chloride to the C=C bond | -0.246 | 0.219 |
| O=Cc1cc(C=O)on1 + methylamine, CN = CN=Cc1cc(C=O)no1 + water, O | imine formation with methylamine | -0.368 | -0.315 |
| O=Cc1cc(C=O)on1 + methane, C = formaldehyde, C=O + Cc1cc(C=O)no1 | exchange of groups with methane | 0.202 | 0.137 |
| O=Cc1cc(C=O)on1 + hydrogen, [H][H] = O=Cc1cc(CO)on1 | hydrogenation of the C=O bond | -0.825 | -0.463 |
| O=Cc1cc(C=O)on1 + chlorine, ClCl = O=Cc1noc(C=O)c1Cl + hydrogen chloride, Cl | chlorination of the aromatic ring | -0.918 | -0.900 |
| O=Cc1cc(C=O)on1 + nitric acid, O[N+](=O)[O-] = O=Cc1noc(C=O)c1[N+](=O)[O-] + water, O | nitration of the aromatic ring with nitric acid | -0.629 | -0.579 |
| O=Cc1cc(C=O)on1 + hydrogen, [H][H] = O=Cc1cc(CO)no1 | hydrogenation of the C=O bond | -0.758 | -0.403 |
| O=Cc1cc(C=O)on1 + hydrogen peroxide, OO = O=Cc1cc(C(=O)O)on1 + water, O | oxidation of the C(=O)-H group with hydrogen peroxide | -3.729 | -3.670 |
| O=Cc1cc(C=O)on1 + methanol, CO = COC(O)c1cc(C=O)no1 | addition of methanol to the carbonyl group | -0.499 | 0.043 |
| C=CSC(Cl)C=C + hydrogen, [H][H] = C=CSC(Cl)CC | hydrogenation of the C=C bond | -1.394 | -1.012 |
| C=CSC(Cl)C=C + water, O = C=CSC(Cl)C(C)O | addition of water to the C=C bond | -0.646 | -0.129 |
| C=CSC(Cl)C=C + 1,3-butadiene, C=CC=C = C=CC(Cl)SC1CC=CCC1 | Diels-Alder reaction with 1,3-butadiene | -1.764 | -1.106 |
| C=CSC(Cl)C=C + water, O = C=CC(Cl)SC(C)O | addition of water to the C=C bond | -0.588 | -0.083 |
| C=CSC(Cl)C=C + methane, C = ethylene, C=C + C=CSC(C)Cl | exchange of groups with methane | 0.138 | 0.107 |
| C=CSC(Cl)C=C + hydrogen chloride, Cl = C=CSC(Cl)C(C)Cl | addition of hydrogen chloride to the C=C bond | -0.713 | -0.233 |
| CCC=CO + water, O = CCC(O)CO | addition of water to the C=C bond | -0.385 | 0.105 |
| CCC=CO + methane, C = ethane, CC + CC=CO | exchange of groups with methane | 0.102 | 0.045 |
| CCC=CO + water, O = CCCC(O)O | addition of water to the C=C bond | -0.689 | -0.202 |
| CCC=CO + 1,3-butadiene, C=CC=C = CCC1CC=CCC1O | Diels-Alder reaction with 1,3-butadiene | -1.661 | -1.008 |
| CCC=CO + chlorine, ClCl = CC(Cl)C=CO + hydrogen chloride, Cl | chlorination of a saturated carbon | -1.358 | -1.314 |
| CCC=CO + hydrogen bromide, Br = CCCC(O)Br | addition of hydrogen bromide to the C=C bond | -0.753 | -0.293 |
| CCC=CO + hydrogen chloride, Cl = CCC(Cl)CO | addition of hydrogen chloride to the C=C bond | -0.615 | -0.142 |
| CCC=CO + hydrogen chloride, Cl = CCCC(O)Cl | addition of hydrogen chloride to the C=C bond | -0.698 | -0.238 |